Computed bond strengths of CC(=O)NC1CCCOC1C#N (isolated molecules, 298.15 K, machine-learned potential, ±0.5 kcal/mol)

bond: radicals formed | bond dissociation enthalpy (kcal/mol)
C-C: CC(=O)NC1[CH]OCCC1 + [C]#N | 116.0
N-H: CC(=O)[N]C1CCCOC1C#N + [H] | 109.2
C-H: CC(=O)NC1C[CH]COC1C#N + [H] | 100.5
C-H: CC(=O)NC1[CH]CCOC1C#N + [H] | 100.1
C-N: CC([NH])=O + N#CC1[CH]CCCO1 | 98.7
C-H: [CH2]C(=O)NC1CCCOC1C#N + [H] | 98.5
C-N: C[C]=O + N#CC1OCCCC1[NH] | 98.4
C-H: CC(=O)NC1CC[CH]OC1C#N + [H] | 97.7
C-H: CC(=O)N[C]1CCCOC1C#N + [H] | 97.0
C-H: CC(=O)NC1CCCO[C]1C#N + [H] | 90.4
C-C: [CH3] + N#CC1OCCCC1N[C]=O | 89.7